A relaxed molecule: computed positions (Å); atoms in the order of the SMILES, hydrogens last

CC(=O)C[C@@](O)(C#N)CS:

| atom | x (Å) | y (Å) | z (Å) |
| --- | --- | --- | --- |
| C1 | 1.817 | 2.185 | -0.510 |
| C2 | 0.699 | 1.253 | -0.867 |
| O3 | 0.357 | 1.067 | -2.019 |
| C4 | 0.004 | 0.557 | 0.286 |
| C5 | -0.786 | -0.680 | -0.137 |
| O6 | -1.769 | -0.366 | -1.091 |
| C7 | 0.158 | -1.696 | -0.675 |
| N8 | 0.898 | -2.501 | -1.051 |
| C9 | -1.549 | -1.301 | 1.037 |
| S10 | -0.529 | -1.860 | 2.417 |
| H11 | 2.110 | 2.768 | -1.377 |
| H12 | 2.666 | 1.594 | -0.163 |
| H13 | 1.522 | 2.838 | 0.311 |
| H14 | 0.727 | 0.302 | 1.060 |
| H15 | -0.700 | 1.273 | 0.723 |
| H16 | -1.309 | 0.097 | -1.807 |
| H17 | -2.215 | -0.538 | 1.437 |
| H18 | -2.159 | -2.116 | 0.657 |
| H19 | 0.058 | -2.874 | 1.768 |